## Electron affinities of radicals, calculated (gas phase, 298.15 K, from a machine-learned potential, ±2 kJ/mol)

radical: anion | electron affinity (kJ/mol)
[C]#CCc1ccc(Cl)o1: [C-]#CCc1ccc(Cl)o1 | 316.9